Bond dissociation enthalpies, calculated (gas phase, 298.15 K, some bonds left out, machine-learned potential, ±0.5 kcal/mol)

CC(=O)N1CCC2(CCO)OCCCC12

bond: radicals formed | bond dissociation enthalpy (kcal/mol)
O-H: CC(=O)N1CCC2(CC[O])OCCCC12 + hydrogen atom ([H]) | 104.1
C-H: CC(=O)N1CCC2([CH]CO)OCCCC12 + hydrogen atom ([H]) | 99.3
C-H: CC(=O)N1CCC2(CCO)OC[CH]CC12 + hydrogen atom ([H]) | 99.1
C-H: CC(=O)N1C[CH]C2(CCO)OCCCC12 + hydrogen atom ([H]) | 98.6
C-H: [CH2]C(=O)N1CCC2(CCO)OCCCC12 + hydrogen atom ([H]) | 98.4
C-H: CC(=O)N1CCC2(CCO)OCC[CH]C12 + hydrogen atom ([H]) | 97.4
C-H: CC(=O)N1CCC2(CCO)O[CH]CCC12 + hydrogen atom ([H]) | 95.6
C-H: CC(=O)N1CCC2(CCO)OCCC[C]12 + hydrogen atom ([H]) | 93.8
C-O: [CH2]CC12CCN(C(C)=O)C1CCCO2 + hydroxyl radical ([OH]) | 93.4
C-H: CC(=O)N1CCC2(C[CH]O)OCCCC12 + hydrogen atom ([H]) | 92.6
C-H: CC(=O)N1[CH]CC2(CCO)OCCCC12 + hydrogen atom ([H]) | 91.9
C-N: acetyl radical (C[C]=O) + OCCC12CC[N]C1CCCO2 | 91.3
C-C: CC(=O)N1CC[C]2OCCCC21 + [CH2]CO | 89.4
C-C: [CH2]C12CCN(C(C)=O)C1CCCO2 + [CH2]O | 85.9
C-C: methyl radical ([CH3]) + O=[C]N1CCC2(CCO)OCCCC12 | 84.9

C=CC=COCC(=C)CN

C-C: vinyl radical ([CH]=C) + [CH]=COCC(=C)CN | 117.1
C-H: [CH]=C(CN)COC=CC=C + hydrogen atom ([H]) | 112.2
C-H: [CH]=CC=COCC(=C)CN + hydrogen atom ([H]) | 111.8
C-H: C=CC=[C]OCC(=C)CN + hydrogen atom ([H]) | 109.4
C-H: C=C[C]=COCC(=C)CN + hydrogen atom ([H]) | 104.1
C-H: C=[C]C=COCC(=C)CN + hydrogen atom ([H]) | 103.6
C-O: [CH]=CC=C + C=C(CN)C[O] | 100.8
N-H: C=CC=COCC(=C)C[NH] + hydrogen atom ([H]) | 100.4
C-C: [CH2]OC=CC=C + C=[C]CN | 96.9
C-C: C=[C]COC=CC=C + [CH2]N | 93.1
C-H: C=CC=CO[CH]C(=C)CN + hydrogen atom ([H]) | 84.4
C-H: C=CC=COCC(=C)[CH]N + hydrogen atom ([H]) | 78.6
C-N: [CH2]C(=C)COC=CC=C + amino radical ([NH2]) | 72.8
C-O: C=CC=C[O] + [CH2]C(=C)CN | 42.8

C=CC#Cc1nccs1

C-C: vinyl radical ([CH]=C) + [C]#Cc1nccs1 | 136.2
C-C: [C]#CC=C + [c]1nccs1 | 136.1
C-H: C=CC#Cc1nc[c]s1 + hydrogen atom ([H]) | 118.3
C-H: C=CC#Cc1n[c]cs1 + hydrogen atom ([H]) | 114.4
C-H: [CH]=CC#Cc1nccs1 + hydrogen atom ([H]) | 113.1
C-H: C=[C]C#Cc1nccs1 + hydrogen atom ([H]) | 97.7

NC(S)C(=O)OCC=O

N-H: [NH]C(S)C(=O)OCC=O + hydrogen atom ([H]) | 101.3
C-O: NC(S)[C]=O + [O]CC=O | 100.2
C-H: NC(S)C(=O)O[CH]C=O + hydrogen atom ([H]) | 91.8
C-H: NC(S)C(=O)OC[C]=O + hydrogen atom ([H]) | 89.4
S-H: NC([S])C(=O)OCC=O + hydrogen atom ([H]) | 88.0
C-C: N[CH]S + O=[C]OCC=O | 84.0
C-C: [CH2]OC(=O)C(N)S + formyl radical ([CH]=O) | 81.5
C-H: N[C](S)C(=O)OCC=O + hydrogen atom ([H]) | 79.6
C-N: amino radical ([NH2]) + O=CCOC(=O)[CH]S | 71.9
C-S: N[CH]C(=O)OCC=O + sulfanyl radical ([SH]) | 54.5

C=CCC1C=C(C2CCC2)C1

C-H: C=CCC1[C]=C(C2CCC2)C1 + hydrogen atom ([H]) | 111.5
C-H: [CH]=CCC1C=C(C2CCC2)C1 + hydrogen atom ([H]) | 110.9
C-H: C=[C]CC1C=C(C2CCC2)C1 + hydrogen atom ([H]) | 107.3
C-C: C=CCC1C=[C]C1 + [CH]1CCC1 | 104.8
C-H: C=CCC1C=C(C2[CH]CC2)C1 + hydrogen atom ([H]) | 100.5
C-H: C=CCC1C=C(C2C[CH]C2)C1 + hydrogen atom ([H]) | 100.1
C-C: vinyl radical ([CH]=C) + [CH2]C1C=C(C2CCC2)C1 | 99.9
C-H: C=CCC1[CH]C(C2CCC2)=C1 + hydrogen atom ([H]) | 91.9
C-H: C=CC[C]1C=C(C2CCC2)C1 + hydrogen atom ([H]) | 89.5
C-H: C=CCC1C=C([C]2CCC2)C1 + hydrogen atom ([H]) | 85.3
C-H: C=C[CH]C1C=C(C2CCC2)C1 + hydrogen atom ([H]) | 85.2
C-C: allyl radical ([CH2]C=C) + [CH]1C=C(C2CCC2)C1 | 66.4

C=CCOC(C=C)C1CO1

C-H: [CH]=CC(OCC=C)C1CO1 + hydrogen atom ([H]) | 111.9
C-H: [CH]=CCOC(C=C)C1CO1 + hydrogen atom ([H]) | 111.5
C-H: C=[C]C(OCC=C)C1CO1 + hydrogen atom ([H]) | 109.7
C-H: C=[C]COC(C=C)C1CO1 + hydrogen atom ([H]) | 108.7
C-H: C=CCOC(C=C)C1[CH]O1 + hydrogen atom ([H]) | 103.6
C-H: C=CCOC(C=C)[C]1CO1 + hydrogen atom ([H]) | 103.0
C-C: vinyl radical ([CH]=C) + [CH2]OC(C=C)C1CO1 | 97.8
C-C: C=CCO[CH]C1CO1 + vinyl radical ([CH]=C) | 95.0
C-H: C=CCO[C](C=C)C1CO1 + hydrogen atom ([H]) | 82.3
C-H: C=C[CH]OC(C=C)C1CO1 + hydrogen atom ([H]) | 80.8
C-C: C=C[CH]OCC=C + [CH]1CO1 | 77.6
C-O: allyl radical ([CH2]C=C) + C=CC([O])C1CO1 | 72.2
C-O: C=CC[O] + C=C[CH]C1CO1 | 70.9

CNC12CCCC(C(=O)Nc3ncc[nH]3)C1COCC2

C-N: CNC12CCCC(C([NH])=O)C1COCC2 + [c]1ncc[nH]1 | 121.3
C-H: CNC12CCCC(C(=O)Nc3nc[c][nH]3)C1COCC2 + hydrogen atom ([H]) | 120.8
C-H: CNC12CCCC(C(=O)Nc3n[c]c[nH]3)C1COCC2 + hydrogen atom ([H]) | 118.0
C-H: CNC12[CH]COCC1C(C(=O)Nc1ncc[nH]1)CCC2 + hydrogen atom ([H]) | 98.9
C-H: CNC12CC[CH]C(C(=O)Nc3ncc[nH]3)C1COCC2 + hydrogen atom ([H]) | 98.7
C-H: CNC12CCCC(C(=O)Nc3ncc[nH]3)[C]1COCC2 + hydrogen atom ([H]) | 98.5
C-H: CNC12C[CH]CC(C(=O)Nc3ncc[nH]3)C1COCC2 + hydrogen atom ([H]) | 98.4
C-H: CNC12[CH]CCC(C(=O)Nc3ncc[nH]3)C1COCC2 + hydrogen atom ([H]) | 97.6
C-H: CNC12C[CH]OCC1C(C(=O)Nc1ncc[nH]1)CCC2 + hydrogen atom ([H]) | 96.7
N-H: CNC12CCCC(C(=O)NC3=NC=C[N]3)C1COCC2 + hydrogen atom ([H]) | 95.1
C-H: CNC12CCCC(C(=O)Nc3ncc[nH]3)C1[CH]OCC2 + hydrogen atom ([H]) | 94.9
N-H: C[N]C12CCCC(C(=O)Nc3ncc[nH]3)C1COCC2 + hydrogen atom ([H]) | 93.4
C-H: CNC12CCC[C](C(=O)Nc3ncc[nH]3)C1COCC2 + hydrogen atom ([H]) | 92.3
N-H: CNC12CCCC(C(=O)[N]c3ncc[nH]3)C1COCC2 + hydrogen atom ([H]) | 92.0
C-H: [CH2]NC12CCCC(C(=O)Nc3ncc[nH]3)C1COCC2 + hydrogen atom ([H]) | 91.2
C-C: CNC12CCC[CH]C1COCC2 + O=[C]Nc1ncc[nH]1 | 88.5
C-N: CNC12CCCC([C]=O)C1COCC2 + [NH]c1ncc[nH]1 | 81.0
C-N: methyl radical ([CH3]) + [NH]C12CCCC(C(=O)Nc3ncc[nH]3)C1COCC2 | 80.6
C-N: C[NH] + O=C(Nc1ncc[nH]1)C1CCC[C]2CCOCC21 | 79.7